**Bonds broken and formed (calculated, isolated molecules, 298.15 K, bond dissociation enthalpies in kJ/mol, machine-learned potential, ±2 kJ/mol)**

CC(=O)Nc1ccc(CN)nc1 + [H][H] -> NCc1ccc(N)cn1 + CC=O
Broken: N-C in CC(=O)Nc1ccc(CN)nc1 346.8, H-H in [H][H] 435.4
Formed: N-H in NCc1ccc(N)cn1 375.8, C-H in CC=O 372.9
ΔH = 782.2 - 748.7 = 33.5 kJ/mol